## Computed conformers (gas phase, atoms numbered as in the SMILES, hydrogens last, ±0.1 kcal/mol)

### O/N=C/N(B(O)O)[C@H](Cl)c1cccc(/N=N/c2ccncn2)c1

{"conformer": "1", "shape": "H24-O1-N2-C3 -179°; N2-C3-N4-B5 -179°; C3-N4-B5-O6 168°; N4-B5-O6-H26 -11°; N4-B5-O7-H27 177°", "relative_energy_kcal_per_mol": 0.00}
{"conformer": "2", "shape": "H24-O1-N2-C3 -177°; N2-C3-N4-B5 -176°; C3-N4-B5-O6 174°; N4-B5-O6-H26 180°; N4-B5-O7-H27 179°", "relative_energy_kcal_per_mol": 4.07}
{"conformer": "3", "shape": "H24-O1-N2-C3 -176°; N2-C3-N4-B5 -174°; C3-N4-B5-O6 -9°; N4-B5-O6-H26 178°; N4-B5-O7-H27 179°", "relative_energy_kcal_per_mol": 4.15}
{"conformer": "4", "shape": "H24-O1-N2-C3 -176°; N2-C3-N4-B5 -174°; C3-N4-B5-O6 -9°; N4-B5-O6-H26 178°; N4-B5-O7-H27 179°", "relative_energy_kcal_per_mol": 5.26}
{"conformer": "5", "shape": "H24-O1-N2-C3 180°; N2-C3-N4-B5 173°; C3-N4-B5-O6 2°; N4-B5-O6-H26 178°; N4-B5-O7-H27 179°", "relative_energy_kcal_per_mol": 5.29}

### O/N=C/N(B(O)O)[C@H](Cl)c1cccc(/N=N\c2ccncn2)c1

{"conformer": "1", "shape": "H24-O1-N2-C3 -176°; N2-C3-N4-B5 -172°; C3-N4-B5-O6 175°; N4-B5-O6-H26 3°; N4-B5-O7-H27 -180°", "relative_energy_kcal_per_mol": 0.00}
{"conformer": "2", "shape": "H24-O1-N2-C3 -164°; N2-C3-N4-B5 -175°; C3-N4-B5-O6 6°; N4-B5-O6-H26 180°; N4-B5-O7-H27 -180°; hydrogen bond O1-H···N20 2.19 Å", "relative_energy_kcal_per_mol": 3.47}
{"conformer": "3", "shape": "H24-O1-N2-C3 -177°; N2-C3-N4-B5 -175°; C3-N4-B5-O6 171°; N4-B5-O6-H26 177°; N4-B5-O7-H27 177°", "relative_energy_kcal_per_mol": 5.89}
{"conformer": "4", "shape": "H24-O1-N2-C3 179°; N2-C3-N4-B5 173°; C3-N4-B5-O6 179°; N4-B5-O6-H26 177°; N4-B5-O7-H27 177°", "relative_energy_kcal_per_mol": 6.66}

### O/N=C\N(B(O)O)[C@H](Cl)c1cccc(/N=N/c2ccncn2)c1

{"conformer": "1", "shape": "H24-O1-N2-C3 -178°; N2-C3-N4-B5 151°; C3-N4-B5-O6 169°; N4-B5-O6-H26 -8°; N4-B5-O7-H27 178°", "relative_energy_kcal_per_mol": 0.00}
{"conformer": "2", "shape": "H24-O1-N2-C3 177°; N2-C3-N4-B5 -156°; C3-N4-B5-O6 -11°; N4-B5-O6-H26 177°; N4-B5-O7-H27 -10°", "relative_energy_kcal_per_mol": 0.94}
{"conformer": "3", "shape": "H24-O1-N2-C3 177°; N2-C3-N4-B5 -152°; C3-N4-B5-O6 -9°; N4-B5-O6-H26 179°; N4-B5-O7-H27 -10°", "relative_energy_kcal_per_mol": 0.94}
{"conformer": "4", "shape": "H24-O1-N2-C3 -177°; N2-C3-N4-B5 149°; C3-N4-B5-O6 173°; N4-B5-O6-H26 177°; N4-B5-O7-H27 180°", "relative_energy_kcal_per_mol": 5.07}

### O/N=C\N(B(O)O)[C@H](Cl)c1cccc(/N=N\c2ccncn2)c1

{"conformer": "1", "shape": "H24-O1-N2-C3 -178°; N2-C3-N4-B5 152°; C3-N4-B5-O6 170°; N4-B5-O6-H26 -12°; N4-B5-O7-H27 177°", "relative_energy_kcal_per_mol": 0.00}
{"conformer": "2", "shape": "H24-O1-N2-C3 180°; N2-C3-N4-B5 -58°; C3-N4-B5-O6 174°; N4-B5-O6-H26 172°; N4-B5-O7-H27 172°", "relative_energy_kcal_per_mol": 2.93}
{"conformer": "3", "shape": "H24-O1-N2-C3 177°; N2-C3-N4-B5 -145°; C3-N4-B5-O6 -170°; N4-B5-O6-H26 -176°; N4-B5-O7-H27 11°", "relative_energy_kcal_per_mol": 4.97}